Distorted molecules: calculated positions (Å) and forces (eV/Å, ±0.009); atoms in the order of the SMILES, hydrogens last

N#C/C=N/Cc1ccccc1

Energy above the relaxed shape: 0.331 eV

N1: at (3.449, -2.985, -2.422); force (0.167, -0.035, -0.206)
C2: at (2.990, -2.355, -1.569); force (-0.061, -0.531, -0.228)
C3: at (2.395, -1.704, -0.455); force (-0.323, 2.014, 0.448)
N4: at (1.942, -0.499, -0.615); force (0.237, -1.117, 0.841)
C5: at (1.392, 0.133, 0.605); force (-0.768, -0.444, -0.458)
C6: at (-0.101, 0.442, 0.371); force (1.568, -0.077, -0.037)
C7: at (-0.488, 1.203, -0.712); force (1.290, 0.503, -1.031)
C8: at (-1.833, 1.516, -0.895); force (1.244, 1.195, -2.144)
C9: at (-2.763, 1.094, -0.024); force (-0.009, -1.298, 2.389)
C10: at (-2.357, 0.347, 1.113); force (-1.200, -0.243, -0.625)
C11: at (-1.042, -0.018, 1.268); force (-0.579, 1.382, -1.174)
H12: at (2.448, -2.197, 0.522); force (-0.123, -0.054, -0.267)
H13: at (1.942, 1.065, 0.757); force (-0.025, -0.148, 0.039)
H14: at (1.486, -0.525, 1.496); force (0.091, 0.367, -0.381)
H15: at (0.324, 1.545, -1.422); force (-1.276, -0.359, 0.819)
H16: at (-2.117, 2.128, -1.766); force (0.123, -0.405, 0.501)
H17: at (-3.781, 1.316, -0.151); force (-1.140, 0.295, -0.169)
H18: at (-3.100, -0.048, 1.808); force (0.174, 0.335, -0.192)
H19: at (-0.734, -0.529, 2.100); force (0.609, -1.379, 1.875)

COC(=O)CN(C)C(C)=O

Energy above the relaxed shape: 7.017 eV

C1: at (-0.017, -2.432, 2.702); force (-6.266, 2.433, 10.242)
O2: at (0.137, -2.253, 1.530); force (1.333, 1.167, -14.203)
C3: at (0.109, -0.971, 0.998); force (1.679, -8.377, -5.829)
O4: at (0.022, -0.055, 1.615); force (-0.976, 7.776, 5.142)
C5: at (0.326, -1.056, -0.605); force (-2.735, 6.449, 5.841)
N6: at (0.249, 0.309, -1.044); force (6.022, -2.238, -0.157)
C7: at (1.631, 1.017, -0.883); force (-16.435, 9.661, 4.353)
C8: at (-0.935, 0.797, -1.225); force (2.383, 8.349, -2.183)
C9: at (-1.142, 2.281, -1.659); force (1.247, 4.057, 1.647)
O10: at (-1.949, 0.315, -1.062); force (-7.223, -6.178, 1.727)
H11: at (0.632, -1.907, 3.237); force (3.052, 1.923, 3.120)
H12: at (-0.139, -3.347, 3.033); force (0.327, -5.052, 0.982)
H13: at (-1.062, -2.030, 3.120); force (1.404, -0.137, -0.709)
H14: at (-0.460, -1.542, -0.868); force (-4.701, -3.380, -2.282)
H15: at (1.162, -1.475, -0.752); force (6.186, -3.097, -1.491)
H16: at (1.393, 1.976, -1.507); force (0.789, -1.346, 0.969)
H17: at (2.294, 0.660, -1.299); force (11.723, -7.265, -6.426)
H18: at (1.565, 1.421, 0.103); force (1.217, -0.451, 0.830)
H19: at (-0.512, 2.636, -2.486); force (-0.313, -0.391, -0.220)
H20: at (-2.265, 2.694, -1.827); force (2.707, -1.773, 0.515)
H21: at (-0.661, 3.059, -0.789); force (-1.420, -2.130, -1.867)